# Reaction thermochemistry (computed, gas phase, 298.15 K, ±0.7 kcal/mol)

reaction	type	heat of reaction (kcal/mol)
COC1CCCC(SC)O1 + ClCl (chlorine) -> COC1CCCC(SCCl)O1 + Cl (hydrogen chloride)	chlorination of a saturated carbon	-29.1
COC1CCCC(SC)O1 + ClCl (chlorine) -> COC1(Cl)CCCC(SC)O1 + Cl (hydrogen chloride)	chlorination of a saturated carbon	-36.1
COC1CCCC(SC)O1 + OO (hydrogen peroxide) -> COC1CCCC(S(C)=O)O1 + O (water)	oxidation of the sulfur atom with hydrogen peroxide	-52.0